**Bonds broken and formed, computed (isolated molecules, 298.15 K, bond dissociation enthalpies in kJ/mol, ±2 kJ/mol)**

COOCC#N + hydrogen ([H][H]) → acetonitrile (CC#N) + methyl hydroperoxide (COO); broken C-O in COOCC#N 242.2, H-H in hydrogen ([H][H]) 435.4; formed C-H in acetonitrile (CC#N) 403.1, O-H in methyl hydroperoxide (COO) 357.1; ΔH 677.6 - 760.2 = -82.6 kJ/mol

COC(=O)CC(O)S + water (O) → COC(=O)CC(O)O + hydrogen sulfide (S); broken C-S in COC(=O)CC(O)S 296.1, O-H in water (O) 496.4; formed C-O in COC(=O)CC(O)O 415.6, S-H in hydrogen sulfide (S) 380.5; ΔH 792.5 - 796.1 = -3.6 kJ/mol

CC1CCN(CN)CC1 + hydrogen peroxide (OO) → CC1CCN(O)CC1 + NCO; broken N-C in CC1CCN(CN)CC1 321.6, O-O in hydrogen peroxide (OO) 209.5; formed N-O in CC1CCN(O)CC1 265.8, C-O in NCO 386.6; ΔH 531.1 - 652.4 = -121.3 kJ/mol